## Bond lengths and angles, computed (gas phase, atoms numbered as in the SMILES, hydrogens last)

### N[C@H]1CCC[C@H]1F

| bond | length (Å) |
| --- | --- |
| N1-C2 | 1.450 |
| C2-C3 | 1.534 |
| C3-C4 | 1.539 |
| C4-C5 | 1.550 |
| C5-C6 | 1.515 |
| C6-F7 | 1.403 |
| C6-C2 | 1.517 |

| angle | value (degrees) |
| --- | --- |
| N1-C2-C3 | 118.6 |
| N1-C2-C6 | 111.8 |
| C3-C2-C6 | 102.1 |
| C2-C3-C4 | 104.5 |
| C3-C4-C5 | 105.5 |
| C4-C5-C6 | 105.6 |
| C5-C6-F7 | 108.9 |
| C5-C6-C2 | 104.6 |
| F7-C6-C2 | 107.6 |

### N[C@H]1CCC[C@@H]1F

| bond | length (Å) |
| --- | --- |
| N1-C2 | 1.462 |
| C2-C3 | 1.525 |
| C3-C4 | 1.540 |
| C4-C5 | 1.545 |
| C5-C6 | 1.520 |
| C6-F7 | 1.398 |
| C6-C2 | 1.521 |

| angle | value (degrees) |
| --- | --- |
| N1-C2-C3 | 109.7 |
| N1-C2-C6 | 107.5 |
| C3-C2-C6 | 102.1 |
| C2-C3-C4 | 104.8 |
| C3-C4-C5 | 105.5 |
| C4-C5-C6 | 105.7 |
| C5-C6-F7 | 109.3 |
| C5-C6-C2 | 105.1 |
| F7-C6-C2 | 107.7 |

### N[C@H]1CCC[C@H]1N

| bond | length (Å) |
| --- | --- |
| N1-C2 | 1.458 |
| C2-C3 | 1.538 |
| C3-C4 | 1.542 |
| C4-C5 | 1.544 |
| C5-C6 | 1.522 |
| C6-N7 | 1.463 |
| C6-C2 | 1.529 |

| angle | value (degrees) |
| --- | --- |
| N1-C2-C3 | 116.6 |
| N1-C2-C6 | 112.0 |
| C3-C2-C6 | 103.7 |
| C2-C3-C4 | 105.9 |
| C3-C4-C5 | 105.5 |
| C4-C5-C6 | 105.4 |
| C5-C6-N7 | 110.1 |
| C5-C6-C2 | 102.6 |
| N7-C6-C2 | 108.4 |

### N[C@H]1CCC[C@H]1O

| bond | length (Å) |
| --- | --- |
| N1-C2 | 1.461 |
| C2-C3 | 1.532 |
| C3-C4 | 1.545 |
| C4-C5 | 1.541 |
| C5-C6 | 1.516 |
| C6-O7 | 1.414 |
| C6-C2 | 1.530 |

| angle | value (degrees) |
| --- | --- |
| N1-C2-C3 | 111.9 |
| N1-C2-C6 | 110.8 |
| C3-C2-C6 | 103.2 |
| C2-C3-C4 | 105.8 |
| C3-C4-C5 | 105.6 |
| C4-C5-C6 | 104.4 |
| C5-C6-O7 | 108.9 |
| C5-C6-C2 | 102.8 |
| O7-C6-C2 | 109.4 |

### N[C@H]1CCC[C@@H]1O

| bond | length (Å) |
| --- | --- |
| N1-C2 | 1.455 |
| C2-C3 | 1.527 |
| C3-C4 | 1.543 |
| C4-C5 | 1.551 |
| C5-C6 | 1.519 |
| C6-O7 | 1.409 |
| C6-C2 | 1.520 |

| angle | value (degrees) |
| --- | --- |
| N1-C2-C3 | 119.4 |
| N1-C2-C6 | 110.6 |
| C3-C2-C6 | 102.0 |
| C2-C3-C4 | 103.8 |
| C3-C4-C5 | 105.8 |
| C4-C5-C6 | 104.8 |
| C5-C6-O7 | 112.0 |
| C5-C6-C2 | 103.7 |
| O7-C6-C2 | 113.4 |

### N[C@H]1CCC[C@@H]1S

| bond | length (Å) |
| --- | --- |
| N1-C2 | 1.451 |
| C2-C3 | 1.523 |
| C3-C4 | 1.540 |
| C4-C5 | 1.549 |
| C5-C6 | 1.530 |
| C6-S7 | 1.807 |
| C6-C2 | 1.524 |

| angle | value (degrees) |
| --- | --- |
| N1-C2-C3 | 113.2 |
| N1-C2-C6 | 111.8 |
| C3-C2-C6 | 101.5 |
| C2-C3-C4 | 104.4 |
| C3-C4-C5 | 105.6 |
| C4-C5-C6 | 104.8 |
| C5-C6-S7 | 115.9 |
| C5-C6-C2 | 104.0 |
| S7-C6-C2 | 115.2 |